Calculated molecules in contact (gas phase, best geometry found, against the relaxed molecules far apart, ±0.004 eV)

pair: binding energy (eV), closest contact
- CN(C)C with C1=CCC=C1: 0.169, N···H 2.47 Å
- C#CCN=C with Nc1ccccc1: 0.277, N···H 2.17 Å